Computed geometry (gas phase, Å, at the energy minimum):

23
C9H13N
H -5.1501 -4.1153 1.0428
H -0.9720 0.6367 0.6500
C -4.4578 -3.3131 0.9825
H 1.4457 2.7494 -1.2569
H 0.4652 1.5892 -2.1630
H 2.4929 2.0010 1.0021
H 3.3880 1.1507 -1.1916
C -0.6210 -0.2922 0.1865
C 1.4095 0.7682 -0.4007
C -3.6599 -2.4096 0.9046
C 2.6740 0.3293 -1.1268
H -0.1416 2.2749 -0.6505
H 3.1402 -0.5007 -0.5977
C -2.7397 -1.3293 0.8281
C 0.7503 1.9151 -1.1630
C 1.7564 1.1977 1.0229
N 0.5171 -0.4075 -0.3743
H 0.8773 1.5593 1.5558
H -3.0481 -0.3908 1.2744
C -1.5333 -1.4215 0.2412
H -1.1988 -2.3450 -0.2113
H 2.4304 -0.0056 -2.1339
H 2.1754 0.3593 1.5787
SMILES: C#C/C=C/C=N/C(C)(C)C

23
C9H13N
H -1.4579 0.2133 -0.9467
C 0.1427 -3.0954 -3.6875
C -0.8030 -0.5481 -1.3367
H 1.0102 1.7571 2.9890
C 0.2428 2.0001 0.3848
H 1.0303 -1.6484 -1.1428
C 1.3732 0.9668 2.3311
H -1.7278 0.1303 1.0672
H 2.3403 1.2605 1.9259
H -0.8112 -0.6695 2.3430
H -2.1342 -0.9268 -2.9162
N 0.9889 -0.3646 0.3919
H -1.2853 1.0224 2.5209
H 1.5136 0.0582 2.9146
H -0.0473 2.8172 1.0456
C 0.3846 0.7114 1.1951
H 1.1981 2.2553 -0.0734
H -0.5019 1.9249 -0.4038
C -0.4497 -2.2205 -3.1023
C -1.1918 -1.1921 -2.4554
C -0.9448 0.2707 1.8084
H 0.6722 -3.8641 -4.1934
C 0.4580 -0.8589 -0.6593
SMILES: C#C/C=C\C=N/C(C)(C)C

23
C9H13N
C -0.2979 1.9382 1.4743
H -0.9601 0.6854 -0.1763
H 0.4843 2.0495 2.2121
N 0.8221 0.0145 0.6818
H 0.1138 -0.0955 -1.9988
H 1.1749 -1.4564 -2.3695
C 1.0188 -0.6182 -1.6903
H -1.3351 3.6407 2.1380
C -0.1726 0.8055 0.5721
H 1.8617 0.0656 -1.7869
C -0.3050 -2.0343 -0.0941
H -4.1261 2.7172 -0.9595
H 2.3118 -2.7500 -0.5352
H -0.4016 -2.3569 0.9422
C 2.1747 -1.8878 0.1179
H -0.1942 -2.9185 -0.7220
H 3.0446 -1.2384 0.0311
C -3.3135 2.7400 -0.2768
H -1.2247 -1.5268 -0.3842
C 0.9106 -1.1243 -0.2537
H 2.1130 -2.2345 1.1486
C -2.3873 2.7621 0.4985
C -1.3122 2.8228 1.4308
SMILES: C#C/C=C\C=N\C(C)(C)C

33
C13H15N3O2
H 5.4025 0.6271 -1.0735
H 3.2334 1.1394 -2.1472
H -2.0474 3.1422 1.0746
C -4.8132 -1.0459 0.2087
H -0.0728 1.7812 -0.7544
C 4.5796 -0.8933 0.1980
H -3.6649 1.1381 1.9140
N 6.8516 -1.4329 1.3247
C 4.5090 0.0931 -0.7849
H -2.8867 -0.4389 1.9014
H 0.9501 0.5939 -2.5463
C 3.2877 0.3766 -1.3815
N -1.7876 2.4551 0.3813
C -3.0536 0.4605 1.3109
C -3.8482 0.0955 0.0743
O -1.0301 -1.0424 0.1994
H 3.4980 -2.3572 1.3367
H 0.2768 -0.9030 -1.8891
C 0.8031 0.0161 -1.6356
H -4.2329 -1.9651 0.3029
H -5.4085 -0.9423 1.1157
C 2.2172 -1.3007 -0.0258
C -0.9114 0.1728 0.0952
C 2.1356 -0.3114 -1.0092
H -5.4547 -1.1036 -0.6647
H -2.4952 2.4530 -0.3434
C -1.7204 1.1256 0.9765
N -0.0571 0.7738 -0.7495
O -3.7001 0.6959 -0.9711
C 5.8369 -1.1926 0.8208
H 1.3191 -1.8305 0.2617
C 3.4303 -1.5921 0.5772
H -1.1460 1.2118 1.9023
SMILES: CC(=O)C[C@H](N)C(=O)NCc1ccc(C#N)cc1

16
C5H8O2S
H 0.8810 1.1116 -0.8056
H -1.1496 -1.8263 -1.1935
H 0.3639 -1.6485 -0.2948
C 0.0603 0.1760 2.2013
C -0.3016 -1.1699 -1.0162
C 1.0279 -0.7467 -3.2933
S -0.7649 1.6127 2.9413
H -0.6969 -0.5733 1.9799
O 0.8539 0.4503 1.0708
H 0.7414 -0.2010 2.9570
H 1.5564 -0.5801 -4.1991
O -0.8438 0.0251 -0.4736
H -1.8831 1.5467 2.2113
C 0.1348 0.9268 -0.0337
C 0.4236 -0.9427 -2.2696
H -0.4032 1.8394 0.2179
SMILES: C#CCOCOCS

19
C6H4N8O
N 3.6465 2.5331 -1.0776
H 5.3733 2.8853 -1.6442
N 1.3325 1.0957 -0.4352
C -0.5668 -0.3134 0.0972
N 0.3962 3.0358 0.1503
O 4.6578 3.4474 -1.3371
C -1.8513 -2.5877 0.3159
H 2.5242 4.2104 -0.5041
N -0.4943 2.1163 0.3669
H -3.4697 -1.9800 1.5523
C -3.3505 -4.0128 0.9198
N -1.5271 -3.7462 -0.2136
C -1.1440 -1.3694 0.1839
N -3.0010 -2.7075 1.0431
N -2.4863 -4.6515 0.1744
N 1.4718 2.4071 -0.3253
H -4.2204 -4.4447 1.3805
C 0.0894 0.9382 0.0056
C 2.6197 3.1439 -0.6529
SMILES: O/N=C/n1nnc(C#Cc2nnc[nH]2)n1